## Bonds broken and formed, computed (gas phase, 298.15 K, bond dissociation enthalpies in kJ/mol, from a machine-learned potential, ±2 kJ/mol)

CS(=O)(=O)CC=CBr + O → OC=CBr + CS(C)(=O)=O
Broken: C-C in CS(=O)(=O)CC=CBr 436.0, O-H in O 496.4
Formed: C-O in OC=CBr 462.1, C-H in CS(C)(=O)=O 437.7
ΔH = 932.4 - 899.8 = 32.6 kJ/mol

C=CN1CCN(N)CC1 + ClCl → C=CCl + NN1CCN(Cl)CC1
Broken: C-N in C=CN1CCN(N)CC1 407.1, Cl-Cl in ClCl 242.0
Formed: C-Cl in C=CCl 396.0, N-Cl in NN1CCN(Cl)CC1 247.8
ΔH = 649.1 - 643.8 = 5.3 kJ/mol

CS(=O)(=O)CC(O)O + [H][H] → OCO + CS(C)(=O)=O
Broken: C-C in CS(=O)(=O)CC(O)O 403.0, H-H in [H][H] 435.4
Formed: C-H in OCO 411.2, C-H in CS(C)(=O)=O 437.7
ΔH = 838.4 - 848.9 = -10.5 kJ/mol